## Conformers, computed (gas phase, atoms numbered as in the SMILES, hydrogens last, machine-learned potential, ±0.4 kJ/mol)

### C#CCC[C@@H](C)CN

conformer  shape                                                                    ΔE (kJ/mol)
1          C2-C3-C4-C5 59°; C3-C4-C5-C6 59°; C4-C5-C7-N8 172°; C5-C7-N8-H20 175°    0.0
2          C2-C3-C4-C5 -56°; C3-C4-C5-C6 175°; C4-C5-C7-N8 177°; C5-C7-N8-H20 59°   1.7
3          C2-C3-C4-C5 176°; C3-C4-C5-C6 63°; C4-C5-C7-N8 172°; C5-C7-N8-H20 -71°   1.8
4          C2-C3-C4-C5 -58°; C3-C4-C5-C6 177°; C4-C5-C7-N8 -59°; C5-C7-N8-H20 -58°  2.0
5          C2-C3-C4-C5 174°; C3-C4-C5-C6 61°; C4-C5-C7-N8 61°; C5-C7-N8-H20 56°     2.4

### C#CCC[C@@H](C)N(C)C

conformer  shape                                                  ΔE (kJ/mol)
1          C2-C3-C4-C5 -63°; C3-C4-C5-C6 174°; C4-C5-N7-C8 158°   0.0
2          C2-C3-C4-C5 -176°; C3-C4-C5-C6 178°; C4-C5-N7-C8 -70°  1.4
3          C2-C3-C4-C5 -179°; C3-C4-C5-C6 -69°; C4-C5-N7-C8 59°   3.5
4          C2-C3-C4-C5 57°; C3-C4-C5-C6 60°; C4-C5-N7-C8 -75°     5.0
5          C2-C3-C4-C5 59°; C3-C4-C5-C6 66°; C4-C5-N7-C8 -55°     5.6